Bonds broken and formed, calculated (isolated molecules, 298.15 K, bond dissociation enthalpies in kcal/mol, ±0.5 kcal/mol)

CC(=O)Oc1cc2ccc(S)cc2o1 + water (O) -> CC(=O)Oc1cc2ccc(O)cc2o1 + hydrogen sulfide (S)
Broken: C-S in CC(=O)Oc1cc2ccc(S)cc2o1 87.6, O-H in water (O) 118.6
Formed: C-O in CC(=O)Oc1cc2ccc(O)cc2o1 110.9, S-H in hydrogen sulfide (S) 90.9
ΔH = 206.2 - 201.8 = 4.4 kcal/mol

C=CC(Cl)OC=C[SiH3] + methane (C) -> propene (C=CC) + [SiH3]C=COCCl
Broken: C-C in C=CC(Cl)OC=C[SiH3] 99.2, C-H in methane (C) 104.7
Formed: C-C in propene (C=CC) 101.1, C-H in [SiH3]C=COCCl 97.5
ΔH = 203.9 - 198.6 = 5.3 kcal/mol

COC1CCCSC1 + hydrogen fluoride (F) -> FC1CCCSC1 + methanol (CO)
Broken: C-O in COC1CCCSC1 85.8, F-H in hydrogen fluoride (F) 136.3
Formed: C-F in FC1CCCSC1 114.3, O-H in methanol (CO) 104.7
ΔH = 222.1 - 219.0 = 3.1 kcal/mol